**Electron affinities of radicals (calculated, gas phase, 298.15 K, from a machine-learned potential, ±2 kJ/mol)**

radical: anion; electron affinity (kJ/mol)
- OCC1CCCC(O)[N]1: OCC1CCCC(O)[N-]1; 165
- [O]CC1CCCC(O)N1: [O-]CC1CCCC(O)N1; 212
- [O]C1CCCC(CO)N1: [O-]C1CCCC(CO)N1; 240